Effects of one substituent, computed (isolated molecules, 298.15 K, from a machine-learned potential, ±3 kJ/mol)

Bond dissociation enthalpy:

{"substituent": "4-methylphenyl", "molecule": "Cc1ccc(-c2ccnc(CN)n2)cc1", "product": "Cc1ccc(-c2c[c]nc(CN)n2)cc1 + [H]", "bond_dissociation_enthalpy_kj_per_mol": 446}
{"substituent": "amino", "molecule": "NCc1nccc(N)n1", "product": "NCc1n[c]cc(N)n1 + [H]", "bond_dissociation_enthalpy_kj_per_mol": 448}
{"substituent": "nitro", "molecule": "NCc1nccc([N+](=O)[O-])n1", "product": "NCc1n[c]cc([N+](=O)[O-])n1 + [H]", "bond_dissociation_enthalpy_kj_per_mol": 451}
{"substituent": "hydroxymethyl", "molecule": "NCc1nccc(CO)n1", "product": "NCc1n[c]cc(CO)n1 + [H]", "bond_dissociation_enthalpy_kj_per_mol": 449}
{"substituent": "formyl", "molecule": "NCc1nccc(C=O)n1", "product": "NCc1n[c]cc(C=O)n1 + [H]", "bond_dissociation_enthalpy_kj_per_mol": 447}
{"substituent": "isopropyl", "molecule": "CC(C)c1ccnc(CN)n1", "product": "CC(C)c1c[c]nc(CN)n1 + [H]", "bond_dissociation_enthalpy_kj_per_mol": 444}
{"substituent": "H", "molecule": "NCc1ncccn1", "product": "NCc1n[c]ccn1 + [H]", "bond_dissociation_enthalpy_kj_per_mol": 444}
{"substituent": "4-(trifluoromethyl)phenyl", "molecule": "NCc1nccc(-c2ccc(C(F)(F)F)cc2)n1", "product": "NCc1n[c]cc(-c2ccc(C(F)(F)F)cc2)n1 + [H]", "bond_dissociation_enthalpy_kj_per_mol": 447}
{"substituent": "vinyl", "molecule": "C=Cc1ccnc(CN)n1", "product": "C=Cc1c[c]nc(CN)n1 + [H]", "bond_dissociation_enthalpy_kj_per_mol": 445}
{"substituent": "ethynyl", "molecule": "C#Cc1ccnc(CN)n1", "product": "C#Cc1c[c]nc(CN)n1 + [H]", "bond_dissociation_enthalpy_kj_per_mol": 446}
{"substituent": "methoxymethyl", "molecule": "COCc1ccnc(CN)n1", "product": "COCc1c[c]nc(CN)n1 + [H]", "bond_dissociation_enthalpy_kj_per_mol": 446}
{"substituent": "dimethylphosphino", "molecule": "CP(C)c1ccnc(CN)n1", "product": "CP(C)c1c[c]nc(CN)n1 + [H]", "bond_dissociation_enthalpy_kj_per_mol": 443}

{"substituent": "methylsulfonyl", "molecule": "CC(C=O)CCS(C)(=O)=O", "product": "[CH2]C(C=O)CCS(C)(=O)=O + [H]", "bond_dissociation_enthalpy_kj_per_mol": 426}
{"substituent": "tert-butyl", "molecule": "CC(C=O)CCC(C)(C)C", "product": "[CH2]C(C=O)CCC(C)(C)C + [H]", "bond_dissociation_enthalpy_kj_per_mol": 424}
{"substituent": "aminomethyl", "molecule": "CC(C=O)CCCN", "product": "[CH2]C(C=O)CCCN + [H]", "bond_dissociation_enthalpy_kj_per_mol": 425}
{"substituent": "ethynyl", "molecule": "C#CCCC(C)C=O", "product": "C#CCCC([CH2])C=O + [H]", "bond_dissociation_enthalpy_kj_per_mol": 427}
{"substituent": "formyl", "molecule": "CC(C=O)CCC=O", "product": "[CH2]C(C=O)CCC=O + [H]", "bond_dissociation_enthalpy_kj_per_mol": 426}
{"substituent": "cyano", "molecule": "CC(C=O)CCC#N", "product": "[CH2]C(C=O)CCC#N + [H]", "bond_dissociation_enthalpy_kj_per_mol": 426}
{"substituent": "H", "molecule": "CCC(C)C=O", "product": "[CH2]C(C=O)CC + [H]", "bond_dissociation_enthalpy_kj_per_mol": 425}
{"substituent": "nitro", "molecule": "CC(C=O)CC[N+](=O)[O-]", "product": "[CH2]C(C=O)CC[N+](=O)[O-] + [H]", "bond_dissociation_enthalpy_kj_per_mol": 426}
{"substituent": "bromo", "molecule": "CC(C=O)CCBr", "product": "[CH2]C(C=O)CCBr + [H]", "bond_dissociation_enthalpy_kj_per_mol": 426}
{"substituent": "hydroxymethyl", "molecule": "CC(C=O)CCCO", "product": "[CH2]C(C=O)CCCO + [H]", "bond_dissociation_enthalpy_kj_per_mol": 425}
{"substituent": "fluoro", "molecule": "CC(C=O)CCF", "product": "[CH2]C(C=O)CCF + [H]", "bond_dissociation_enthalpy_kj_per_mol": 426}
{"substituent": "carbamoyl", "molecule": "CC(C=O)CCC(N)=O", "product": "[CH2]C(C=O)CCC(N)=O + [H]", "bond_dissociation_enthalpy_kj_per_mol": 427}

Loss of hydrogen from the alcohol:

{"substituent": "carboxy", "molecule": "O=C(O)CC(O)c1ccncc1", "product": "O=C(O)CC(=O)c1ccncc1 + [H][H]", "reaction_enthalpy_kj_per_mol": 78}
{"substituent": "acetoxy", "molecule": "CC(=O)OCC(O)c1ccncc1", "product": "CC(=O)OCC(=O)c1ccncc1 + [H][H]", "reaction_enthalpy_kj_per_mol": 71}
{"substituent": "H", "molecule": "CC(O)c1ccncc1", "product": "CC(=O)c1ccncc1 + [H][H]", "reaction_enthalpy_kj_per_mol": 57}
{"substituent": "formyl", "molecule": "O=CCC(O)c1ccncc1", "product": "O=CCC(=O)c1ccncc1 + [H][H]", "reaction_enthalpy_kj_per_mol": 74}
{"substituent": "methoxymethyl", "molecule": "COCCC(O)c1ccncc1", "product": "COCCC(=O)c1ccncc1 + [H][H]", "reaction_enthalpy_kj_per_mol": 67}
{"substituent": "amino", "molecule": "NCC(O)c1ccncc1", "product": "NCC(=O)c1ccncc1 + [H][H]", "reaction_enthalpy_kj_per_mol": 69}